## Conformers, computed (gas phase, atoms numbered as in the SMILES, hydrogens last, ±0.1 kcal/mol)

### O=C(Nc1cocn1)[C@@H]1N[C@@H]2C[C@@H]3C[C@H](NO)O[C@@H]3[C@@H]2S1

| conformer | shape | energy above the lowest (kcal/mol) |
| --- | --- | --- |
| 1 | O1-C2-N3-C4 -6°; C2-N3-C4-C5 8°; O1-C2-C9-N10 -131°; C14-C15-N16-O17 162°; C15-N16-O17-H35 123°; hydrogen bond N3-H···O18 2.07 Å; hydrogen bond O17-H···N8 1.87 Å | 0.00 |
| 2 | O1-C2-N3-C4 -10°; C2-N3-C4-C5 12°; O1-C2-C9-N10 -157°; C14-C15-N16-O17 -61°; C15-N16-O17-H35 141°; hydrogen bond N3-H···O17 2.23 Å; hydrogen bond N16-H···N8 2.15 Å | 2.26 |
| 3 | O1-C2-N3-C4 175°; C2-N3-C4-C5 -109°; O1-C2-C9-N10 11°; C14-C15-N16-O17 167°; C15-N16-O17-H35 110°; hydrogen bond O17-H···O1 1.83 Å | 4.91 |
| 4 | O1-C2-N3-C4 -3°; C2-N3-C4-C5 3°; O1-C2-C9-N10 162°; C14-C15-N16-O17 -175°; C15-N16-O17-H35 52°; hydrogen bond O17-H···O18 2.24 Å | 5.59 |
| 5 | O1-C2-N3-C4 0°; C2-N3-C4-C5 0°; O1-C2-C9-N10 171°; C14-C15-N16-O17 -62°; C15-N16-O17-H35 123° | 7.25 |

### CCO[C@@]1(P(C)C)NC[C@@H](C(N)=O)C[C@@H]1C(=O)c1ccccc1

| conformer | shape | energy above the lowest (kcal/mol) |
| --- | --- | --- |
| 1 | C1-C2-O3-C4 -176°; C2-O3-C4-P5 -67°; O3-C4-P5-C6 -92°; C9-C10-C11-N12 -111°; C10-C11-N12-H39 179°; O3 on C4 axial; P5 on C4 equatorial; C11 on C10 equatorial; C16 on C15 axial | 0.00 |
| 2 | C1-C2-O3-C4 -157°; C2-O3-C4-P5 -76°; O3-C4-P5-C6 77°; C9-C10-C11-N12 -132°; C10-C11-N12-H39 -175°; O3 on C4 axial; P5 on C4 equatorial; C11 on C10 equatorial; C16 on C15 axial | 1.93 |
| 3 | C1-C2-O3-C4 -180°; C2-O3-C4-P5 -155°; O3-C4-P5-C6 -40°; C9-C10-C11-N12 -138°; C10-C11-N12-H39 -172° | 2.57 |
| 4 | C1-C2-O3-C4 -169°; C2-O3-C4-P5 -65°; O3-C4-P5-C6 -170°; C9-C10-C11-N12 -137°; C10-C11-N12-H39 -175°; O3 on C4 axial; P5 on C4 equatorial; C11 on C10 equatorial; C16 on C15 axial | 3.56 |

### CCO[C@@]1(P(C)C)NC[C@H](C(N)=O)C[C@@H]1C(=O)c1ccccc1

| conformer | shape | energy above the lowest (kcal/mol) |
| --- | --- | --- |
| 1 | C1-C2-O3-C4 -168°; C2-O3-C4-P5 -165°; O3-C4-P5-C6 -33°; C9-C10-C11-N12 -175°; C10-C11-N12-H39 16°; O3 on C4 equatorial; P5 on C4 axial; C11 on C10 equatorial; C16 on C15 equatorial | 0.00 |
| 2 | C1-C2-O3-C4 132°; C2-O3-C4-P5 -172°; O3-C4-P5-C6 -34°; C9-C10-C11-N12 156°; C10-C11-N12-H39 8°; O3 on C4 equatorial; P5 on C4 axial; C11 on C10 equatorial; C16 on C15 equatorial | 1.12 |
| 3 | C1-C2-O3-C4 -175°; C2-O3-C4-P5 -77°; O3-C4-P5-C6 -20°; C9-C10-C11-N12 -124°; C10-C11-N12-H39 176°; O3 on C4 equatorial; P5 on C4 axial; C11 on C10 equatorial; C16 on C15 equatorial | 2.54 |
| 4 | C1-C2-O3-C4 175°; C2-O3-C4-P5 -65°; O3-C4-P5-C6 -44°; C9-C10-C11-N12 125°; C10-C11-N12-H39 179°; O3 on C4 equatorial; P5 on C4 axial; C11 on C10 equatorial; C16 on C15 equatorial | 2.84 |
| 5 | C1-C2-O3-C4 -171°; C2-O3-C4-P5 -170°; O3-C4-P5-C6 82°; C9-C10-C11-N12 137°; C10-C11-N12-H39 3°; O3 on C4 equatorial; P5 on C4 axial; C11 on C10 equatorial; C16 on C15 equatorial | 3.34 |

### BrC1CCCC1

| conformer | shape | energy above the lowest (kcal/mol) |
| --- | --- | --- |
| 1 | differs in other angles | 0.00 |
| 2 | differs in other angles | 0.88 |

### c1ncc2c(n1)CSCC2

| conformer | shape | energy above the lowest (kcal/mol) |
| --- | --- | --- |
| 1 | differs in other angles | 0.00 |
| 2 | differs in other angles | 1.36 |

### N#C[C@@H]([SiH3])Cc1ccc(Cl)cc1

| conformer | shape | energy above the lowest (kcal/mol) |
| --- | --- | --- |
| 1 | C2-C3-C5-C6 -70°; C3-C5-C6-C7 79° | 0.00 |
| 2 | C2-C3-C5-C6 65°; C3-C5-C6-C7 91° | 0.01 |
| 3 | C2-C3-C5-C6 -180°; C3-C5-C6-C7 -74° | 0.32 |